## Enthalpies of isomers, computed (gas phase, 298.15 K)

### C8H13NO2 (±0.9 kJ/mol)

isomer: enthalpy above the lowest of these (kJ/mol)
- COCC(=O)/N=C/C1CCC1: 0.0
- COCC(=O)/N=C\C1CCC1: 5.5

### C4H9BO2 (±1.4 kJ/mol)

- OB(O)C1CCC1: 0.0
- CCBCC(=O)O: 194.8
- O=CCBCCO: 305.3
- COCBCC=O: 356.1
- COCCBC=O: 385.8
- COCB[C@@H]1CO1: 463.2

### C10H9N7O4S (±4 kJ/mol)

- O=C(Cc1ccoc1)c1n[nH]c(NS(=O)(=O)c2c[nH]nn2)n1: 0.0
- CC(=O)[C@@H](/N=N/c1n[nH]cc1C=O)S(=O)(=O)c1nccnn1: 204.1

### C6H11N3O2 (±0.9 kJ/mol)

- CC(=O)NC/C=N/CC(N)=O: 0.0
- CC(=O)NC/C=N\CC(N)=O: 12.7